# Deprotonation enthalpies (calculated, gas phase, 298.15 K, ±0.5 kcal/mol)

## O=C(Nc1ccccn1)c1cccc(OC(=O)c2ccccn2)c1

ion formed: atom, deprotonation enthalpy (kcal/mol)
- O=C([N-]c1ccccn1)c1cccc(OC(=O)c2ccccn2)c1: N, 343.0

## CP(C)C1NC1c1ccccc1

- CP(C)C1[N-]C1c1ccccc1: N, 371.1

## NCCCOC(F)(F)F

- [NH-]CCCOC(F)(F)F: N, 386.7

## CCc1c(B(O)O)c(F)c2cnccc2c1CN

- CCc1c(B([O-])O)c(F)c2cnccc2c1CN: O, 342.7
- CCc1c(B(O)O)c(F)c2cnccc2c1C[NH-]: N, 380.9

## CC1CCN(S)C1

- CC1CCN([S-])C1: S, 353.6

## C[Si](C)(C)c1ccc(O)s1

- C[Si](C)(C)c1ccc([O-])s1: O, 333.2

## O=C(O)C1(F)CO1

- O=C([O-])C1(F)CO1: O, 331.6

## CC(=O)C(O)c1ccc([N+](=O)[O-])cc1

- CC(=O)[C-](O)c1ccc([N+](=O)[O-])cc1: C, 330.8
- [CH2-]C(=O)C(O)c1ccc([N+](=O)[O-])cc1: C, 344.9
- CC(=O)C([O-])c1ccc([N+](=O)[O-])cc1: O, 349.0